## Conformers (calculated, gas phase, atoms numbered as in the SMILES, hydrogens last, machine-learned potential, ±0.1 kcal/mol)

### C=C[C@@H](N/C=C/CC(=O)O)[Si](C)(C)C

conformer: shape | ΔE (kcal/mol)
1: C1-C2-C3-N4 -14°; C2-C3-N4-C5 -70°; C3-N4-C5-C6 -9°; C5-C6-C7-C8 125°; C6-C7-C8-O9 11° | 0.00
2: C1-C2-C3-N4 144°; C2-C3-N4-C5 -77°; C3-N4-C5-C6 13°; C5-C6-C7-C8 125°; C6-C7-C8-O9 8° | 0.11
3: C1-C2-C3-N4 136°; C2-C3-N4-C5 -66°; C3-N4-C5-C6 -146°; C5-C6-C7-C8 -128°; C6-C7-C8-O9 -14° | 0.95
4: C1-C2-C3-N4 136°; C2-C3-N4-C5 -66°; C3-N4-C5-C6 -145°; C5-C6-C7-C8 123°; C6-C7-C8-O9 11° | 1.17

### C=C[C@@H](N/C=C\CC(=O)O)[Si](C)(C)C

1: C1-C2-C3-N4 -14°; C2-C3-N4-C5 -69°; C3-N4-C5-C6 172°; C5-C6-C7-C8 -73°; C6-C7-C8-O9 81°; hydrogen bond N4-H···O9 2.10 Å | 0.00
2: C1-C2-C3-N4 -14°; C2-C3-N4-C5 -75°; C3-N4-C5-C6 -173°; C5-C6-C7-C8 73°; C6-C7-C8-O9 -84°; hydrogen bond N4-H···O9 2.09 Å | 0.58
3: C1-C2-C3-N4 -12°; C2-C3-N4-C5 -69°; C3-N4-C5-C6 151°; C5-C6-C7-C8 83°; C6-C7-C8-O9 93° | 2.52
4: C1-C2-C3-N4 136°; C2-C3-N4-C5 -64°; C3-N4-C5-C6 -154°; C5-C6-C7-C8 175°; C6-C7-C8-O9 3° | 3.86
5: C1-C2-C3-N4 -11°; C2-C3-N4-C5 -67°; C3-N4-C5-C6 154°; C5-C6-C7-C8 94°; C6-C7-C8-O9 18° | 4.16